**Reaction enthalpies from bond strengths, computed (gas phase, 298.15 K, bond dissociation enthalpies in kJ/mol, from a machine-learned potential, ±2 kJ/mol)**

Cc1ccccc1CN + ClCl → Cc1ccc(Cl)cc1CN + Cl: ΔH -124.2 kJ/mol
  broken: C-H in Cc1ccccc1CN 472.1, Cl-Cl in ClCl 242.0
  formed: C-Cl in Cc1ccc(Cl)cc1CN 407.2, H-Cl in Cl 431.1